# Calculated conformers (isolated molecules, atoms numbered as in the SMILES, hydrogens last, ±0.004 eV)

## C[C@@H](CP(C)C)[C@@H]1[C@H](C#N)C[C@@H]1C=O

conformer  shape                                                                        energy above the lowest (eV)
1          C1-C2-C3-P4 -68°; C2-C3-P4-C5 -177°; C1-C2-C7-C8 174°; C11-C12-C13-O14 146°  0.000
2          C1-C2-C3-P4 -176°; C2-C3-P4-C5 80°; C1-C2-C7-C8 165°; C11-C12-C13-O14 140°   0.007
3          C1-C2-C3-P4 -69°; C2-C3-P4-C5 -79°; C1-C2-C7-C8 176°; C11-C12-C13-O14 7°     0.021
4          C1-C2-C3-P4 62°; C2-C3-P4-C5 166°; C1-C2-C7-C8 175°; C11-C12-C13-O14 148°    0.029

## C[C@@H](CP(C)C)[C@@H]1[C@H](C=O)C[C@@H]1C#N

conformer  shape                                                                      energy above the lowest (eV)
1          C1-C2-C3-P4 62°; C2-C3-P4-C5 -95°; C1-C2-C7-C8 173°; C7-C8-C9-O10 113°     0.000
2          C1-C2-C3-P4 63°; C2-C3-P4-C5 -165°; C1-C2-C7-C8 171°; C7-C8-C9-O10 112°    0.024
3          C1-C2-C3-P4 -171°; C2-C3-P4-C5 178°; C1-C2-C7-C8 172°; C7-C8-C9-O10 -30°   0.033
4          C1-C2-C3-P4 -64°; C2-C3-P4-C5 -174°; C1-C2-C7-C8 -79°; C7-C8-C9-O10 -113°  0.073
5          C1-C2-C3-P4 -164°; C2-C3-P4-C5 -179°; C1-C2-C7-C8 56°; C7-C8-C9-O10 -116°  0.083

## C[C@@H](CP(C)C)[C@@H]1CCNC1

conformer  shape                                                  energy above the lowest (eV)
1          C1-C2-C3-P4 -70°; C2-C3-P4-C5 -78°; C1-C2-C7-C8 174°   0.000
2          C1-C2-C3-P4 -59°; C2-C3-P4-C5 -163°; C1-C2-C7-C8 173°  0.020
3          C1-C2-C3-P4 -77°; C2-C3-P4-C5 179°; C1-C2-C7-C8 -66°   0.029
4          C1-C2-C3-P4 64°; C2-C3-P4-C5 -94°; C1-C2-C7-C8 178°    0.032
5          C1-C2-C3-P4 62°; C2-C3-P4-C5 -164°; C1-C2-C7-C8 173°   0.039

## C[C@@H](CP(C)C)[C@H]1CCNC1

conformer  shape                                                  energy above the lowest (eV)
1          C1-C2-C3-P4 -79°; C2-C3-P4-C5 -81°; C1-C2-C7-C8 175°   0.000
2          C1-C2-C3-P4 -58°; C2-C3-P4-C5 -165°; C1-C2-C7-C8 61°   0.001
3          C1-C2-C3-P4 -173°; C2-C3-P4-C5 175°; C1-C2-C7-C8 -63°  0.004
4          C1-C2-C3-P4 -66°; C2-C3-P4-C5 -176°; C1-C2-C7-C8 -63°  0.009
5          C1-C2-C3-P4 62°; C2-C3-P4-C5 -165°; C1-C2-C7-C8 57°    0.010

## C[C@@H](CP(C)C)OB(O)CO/C=C/[C@]1(N)C[C@@H](O)C1

conformer  shape                                                                                      energy above the lowest (eV)
1          C1-C2-C3-P4 -67°; C2-C3-P4-C5 -177°; C1-C2-O7-B8 89°; C2-O7-B8-O9 0°; O7-B8-O9-H32 179°    0.000
2          C1-C2-C3-P4 -72°; C2-C3-P4-C5 -82°; C1-C2-O7-B8 151°; C2-O7-B8-O9 -5°; O7-B8-O9-H32 -180°  0.135
3          C1-C2-C3-P4 -63°; C2-C3-P4-C5 97°; C1-C2-O7-B8 -62°; C2-O7-B8-O9 -1°; O7-B8-O9-H32 180°    0.149
4          C1-C2-C3-P4 -152°; C2-C3-P4-C5 86°; C1-C2-O7-B8 141°; C2-O7-B8-O9 25°; O7-B8-O9-H32 15°    0.149
5          C1-C2-C3-P4 -175°; C2-C3-P4-C5 81°; C1-C2-O7-B8 90°; C2-O7-B8-O9 1°; O7-B8-O9-H32 1°       0.206

## C[C@@H](CP(C)C)OB(O)CO/C=C\[C@]1(N)C[C@H](O)C1

conformer  shape                                                                                      energy above the lowest (eV)
1          C1-C2-C3-P4 60°; C2-C3-P4-C5 -176°; C1-C2-O7-B8 153°; C2-O7-B8-O9 -1°; O7-B8-O9-H32 -180°  0.000
2          C1-C2-C3-P4 175°; C2-C3-P4-C5 76°; C1-C2-O7-B8 139°; C2-O7-B8-O9 -13°; O7-B8-O9-H32 178°   0.002
3          C1-C2-C3-P4 -68°; C2-C3-P4-C5 -76°; C1-C2-O7-B8 156°; C2-O7-B8-O9 -4°; O7-B8-O9-H32 0°     0.193
4          C1-C2-C3-P4 65°; C2-C3-P4-C5 -171°; C1-C2-O7-B8 82°; C2-O7-B8-O9 -1°; O7-B8-O9-H32 -4°     0.364
5          C1-C2-C3-P4 -63°; C2-C3-P4-C5 95°; C1-C2-O7-B8 -61°; C2-O7-B8-O9 -3°; O7-B8-O9-H32 4°      0.415